Electron affinities of radicals, calculated (isolated molecules, 298.15 K, ±0.02 eV)

radical: anion, electron affinity (eV)
- O=[N+]([O-])c1csc([S])n1: O=[N+]([O-])c1csc([S-])n1, 3.425